**Conformers, calculated (gas phase, atoms numbered as in the SMILES, hydrogens last, ±0.1 kcal/mol)**

OB(O)[C@@H]1CCNC1

conformer	shape	energy above the lowest (kcal/mol)
1	H9-O1-B2-O3 180°; O1-B2-O3-H10 179°; O1-B2-C4-C5 71°; hydrogen bond O1-H···N7 2.00 Å	0.00
2	H9-O1-B2-O3 0°; O1-B2-O3-H10 0°; O1-B2-C4-C5 -124°	4.55
3	H9-O1-B2-O3 -1°; O1-B2-O3-H10 0°; O1-B2-C4-C5 50°	4.57
4	H9-O1-B2-O3 -1°; O1-B2-O3-H10 2°; O1-B2-C4-C5 -22°	4.98

CC(=O)Nc1ccc(F)cc1Br

conformer	shape	energy above the lowest (kcal/mol)
1	C1-C2-N4-C5 178°; C2-N4-C5-C6 2°	0.00
2	C1-C2-N4-C5 1°; C2-N4-C5-C6 -1°	5.60

CC(=O)Nc1ncc(Cl)cc1C(F)F

conformer	shape	energy above the lowest (kcal/mol)
1	C1-C2-N4-C5 -172°; C2-N4-C5-N6 135°; C10-C11-C12-F13 132°	0.00
2	C1-C2-N4-C5 -163°; C2-N4-C5-N6 126°; C10-C11-C12-F13 63°	1.40
3	C1-C2-N4-C5 11°; C2-N4-C5-N6 21°; C10-C11-C12-F13 119°	1.83
4	C1-C2-N4-C5 -16°; C2-N4-C5-N6 -109°; C10-C11-C12-F13 -50°	4.89
5	C1-C2-N4-C5 169°; C2-N4-C5-N6 -126°; C10-C11-C12-F13 81°	6.04